Calculated isomers of C6H9NO (gas phase, 298.15 K, ±1.5 kJ/mol):

isomer,enthalpy above the lowest of these (kJ/mol)
C#CC/C(CC)=N\O,274
C#C[C@@H]1NC[C@@H]1CO,256
CC#C/C=N\COC,232
C#C/C=C/OCCN,229
C#CC/C(CO)=N\C,203
C=C(C)[C@@H]1N[C@H]1C=O,137
C=C(C)CC(N)=C=O,122
COC/C(C)=C/C#N,79
CC=C=CNC(C)=O,76
C[C@@H]1C=C(C(N)=O)C1,43
CCC[C@@H](C#N)C=O,20
C[C@@H](C#N)CCC=O,0